Computed proton affinities (gas phase, 298.15 K, ±0.5 kcal/mol):

**CC(CC=O)P(=O)(O)O**

ion formed: atom; proton affinity (kcal/mol)
- CC(CC=O)P(O)(O)=[OH+]: O; 213.7

**CC(CCN)C(=O)OO**

- CC(CC[NH3+])C(=O)OO: N; 225.1

**CC(CCN)C(N)=O**

- CC(CC[NH3+])C(N)=O: N; 235.1
- CC(CCN)C(N)=[OH+]: O; 220.2

**CC(CCN)N(C)C**

- CC(CCN)[NH+](C)C: N; 245.0

**CC(CCN)OP(=O)(O)O**

- CC(CC[NH3+])OP(=O)(O)O: N; 231.0

**CC(CCN)OS(C)(=O)=O**

- CC(CC[NH3+])OS(C)(=O)=O: N; 229.1